## Acidities (computed, isolated molecules, 298.15 K, ±2 kJ/mol)

### Sc1ccccc1S

| ion formed | atom | deprotonation enthalpy (kJ/mol) |
| --- | --- | --- |
| [S-]c1ccccc1S | S | 1378.7 |

### CC(CCF)C(=O)OO

| ion formed | atom | deprotonation enthalpy (kJ/mol) |
| --- | --- | --- |
| CC(CCF)C(=O)O[O-] | O | 1470.4 |
| C[C-](CCF)C(=O)OO | C | 1483.8 |